Electron affinities of radicals (computed, isolated molecules, 298.15 K, ±0.6 kcal/mol)

radical	anion	electron affinity (kcal/mol)
CC(c1cnco1)c1ccn(B([O])O)c1CN	CC(c1cnco1)c1ccn(B([O-])O)c1CN	88.8